**Enthalpies of homolysis of CS(=O)Cc1ccc(N)cc1, calculated (isolated molecules, 298.15 K, machine-learned potential, ±0.5 kcal/mol)**

bond	radicals formed	enthalpy of homolysis (kcal/mol)
C-S	C[S]=O + [CH2]c1ccc(N)cc1	42.8
C-S	[CH3] + Nc1ccc(C[S]=O)cc1	55.1
C-H	CS(=O)[CH]c1ccc(N)cc1 + [H]	89.6
N-H	CS(=O)Cc1ccc([NH])cc1 + [H]	91.0
C-H	[CH2]S(=O)Cc1ccc(N)cc1 + [H]	101.7
C-N	CS(=O)Cc1cc[c]cc1 + [NH2]	104.5
C-C	[CH2]S(C)=O + Nc1cc[c]cc1	105.2
C-H	CS(=O)Cc1[c]cc(N)cc1 + [H]	112.3
C-H	CS(=O)Cc1c[c]c(N)cc1 + [H]	113.3